Enthalpies of isomers of C5H11N3O (computed, isolated molecules, 298.15 K, ±0.8 kJ/mol)

isomer: relative enthalpy (kJ/mol)
- C1N[C@H]2NCOC[C@H]2N1: 0.0
- C1N[C@H]2NCOC[C@@H]2N1: 26.4